Computed positions (Å) and forces (eV/Å, ±0.009), one bond to hydrogen stretched or pressed. Atoms in the order of the SMILES, hydrogens last

| molecule | bond | relaxed length (Å) | length (Å) | force on H, away from its neighbour (eV/Å) | energy above the relaxed shape (eV) |
| --- | --- | --- | --- | --- | --- |
| COC(=O)[C@@H]1CC[C@H](Oc2ccccc2)C1=O | C11–H27 | 1.08 | 1.30 | -4.29 | 0.57 |
| CS(=O)(=O)[C@@H]1CC[C@@H](C(F)(F)F)C1=O | C1–H16 | 1.08 | 1.30 | -4.12 | 0.54 |

**COC(=O)[C@@H]1CC[C@H](Oc2ccccc2)C1=O**

{"atoms": ["C", "O", "C", "O", "C", "C", "C", "C", "O", "C", "C", "C", "C", "C", "C", "C", "O", "H", "H", "H", "H", "H", "H", "H", "H", "H", "H", "H", "H", "H", "H"],
 "positions": [[0.74, 4.34, -0.26], [0.45, 3.29, -1.2], [-0.51, 2.45, -0.8], [-1.14, 2.58, 0.22], [-0.66, 1.31, -1.78], [-2.02, 0.62, -1.75], [-1.71, -0.85, -2.04], [-0.44, -1.11, -1.25], [-0.83, -1.19, 0.11], [0.07, -1.67, 1.03], [1.4, -1.95, 0.76], [2.21, -2.46, 1.78], [1.7, -2.68, 3.04], [0.36, -2.39, 3.31], [-0.45, -1.88, 2.31], [0.35, 0.19, -1.46], [1.55, 0.32, -1.42], [1.55, 4.91, -0.71], [-0.14, 4.97, -0.11], [1.05, 3.92, 0.69], [-0.39, 1.68, -2.77], [-2.45, 0.73, -0.76], [-2.71, 1.05, -2.48], [-2.5, -1.53, -1.75], [-1.49, -1.0, -3.1], [0.13, -1.99, -1.55], [1.92, -1.7, -0.4], [3.25, -2.68, 1.56], [2.33, -3.08, 3.83], [-0.05, -2.55, 4.29], [-1.49, -1.64, 2.49]],
 "forces": [[0.0, 0.0, -0.04], [0.01, 0.01, 0.03], [0.01, 0.01, -0.02], [-0.01, 0.0, 0.02], [0.03, -0.01, -0.03], [-0.03, 0.0, 0.01], [-0.02, 0.01, -0.01], [0.01, -0.02, -0.01], [-0.02, 0.0, 0.02], [0.06, 0.05, -0.27], [1.56, 0.69, -3.43], [0.15, 0.0, -0.18], [-0.06, 0.02, 0.03], [0.0, -0.01, 0.05], [0.02, 0.0, 0.01], [0.0, 0.0, -0.01], [-0.02, 0.05, -0.05], [0.0, 0.0, 0.0], [-0.01, 0.0, 0.0], [0.01, -0.01, 0.01], [-0.01, -0.01, 0.02], [0.01, 0.0, -0.01], [0.01, 0.0, 0.01], [0.01, 0.01, 0.0], [0.0, 0.0, 0.0], [-0.03, 0.01, 0.0], [-1.68, -0.8, 3.87], [-0.01, 0.0, 0.01], [0.0, 0.01, -0.02], [0.01, 0.0, -0.02], [0.01, 0.0, -0.01]]}

**CS(=O)(=O)[C@@H]1CC[C@@H](C(F)(F)F)C1=O**

{"atoms": ["C", "S", "O", "O", "C", "C", "C", "C", "C", "F", "F", "F", "C", "O", "H", "H", "H", "H", "H", "H", "H", "H", "H"],
 "positions": [[0.36, 0.23, -3.14], [0.05, 1.23, -1.72], [-0.9, 2.24, -2.06], [1.32, 1.6, -1.14], [-0.73, 0.1, -0.57], [-1.15, 0.86, 0.69], [0.06, 0.78, 1.63], [0.73, -0.57, 1.34], [0.27, -1.66, 2.29], [-1.06, -1.82, 2.23], [0.58, -1.35, 3.55], [0.83, -2.83, 2.01], [0.31, -0.92, -0.09], [0.74, -1.83, -0.75], [-0.6, -0.05, -3.58], [1.06, -0.81, -2.8], [0.92, 0.87, -3.82], [-1.54, -0.39, -1.1], [-1.44, 1.88, 0.47], [-2.01, 0.35, 1.13], [0.76, 1.57, 1.4], [-0.23, 0.88, 2.68], [1.81, -0.54, 1.4]],
 "forces": [[1.99, -2.84, 0.94], [0.15, -0.2, 0.05], [-0.02, 0.01, -0.04], [-0.03, 0.03, 0.0], [0.02, 0.01, -0.01], [-0.02, 0.01, 0.01], [0.02, 0.02, 0.0], [-0.02, -0.01, 0.02], [-0.02, -0.01, -0.02], [0.0, 0.0, 0.0], [0.01, 0.01, 0.02], [0.01, 0.0, 0.0], [-0.02, -0.01, -0.03], [0.02, -0.02, 0.07], [0.04, -0.15, 0.03], [-2.23, 3.29, -1.07], [0.09, -0.12, 0.04], [0.0, 0.01, 0.0], [0.0, -0.02, 0.0], [0.0, 0.0, 0.0], [0.0, 0.0, -0.01], [0.0, -0.01, 0.0], [0.01, 0.0, 0.0]]}